**Bonds broken and formed, calculated (isolated molecules, 298.15 K, bond dissociation enthalpies in kJ/mol, ±2 kJ/mol)**

Fc1cncc(S)c1 + chloromethane, CCl → methane, C + Fc1cnc(Cl)c(S)c1; broken H-C in Fc1cncc(S)c1 452.6, C-Cl in chloromethane, CCl 349.7; formed H-C in methane, C 438.0, C-Cl in Fc1cnc(Cl)c(S)c1 388.9; ΔH 802.3 - 826.9 = -24.6 kJ/mol

COC(=O)CCc1ccccc1 + water, O → methanol, CO + O=C(O)CCc1ccccc1; broken C-O in COC(=O)CCc1ccccc1 367.8, O-H in water, O 496.4; formed C-O in methanol, CO 384.1, O-H in O=C(O)CCc1ccccc1 459.2; ΔH 864.2 - 843.3 = 20.9 kJ/mol